Calculated geometry (isolated molecules, Å, at the energy minimum)

18
C6H10FN
H 2.73 0.71 0.69
H 2.64 -1.54 1.87
H -0.47 -1.34 0.15
C -1.60 0.23 -0.87
H -1.80 1.30 1.03
C 2.23 -1.41 0.86
C -1.85 0.32 0.60
N -1.35 1.47 -1.55
H -2.57 -0.36 1.05
H 0.60 1.57 0.12
H 1.37 -2.07 0.75
C 0.69 0.50 0.27
H -2.22 1.93 -1.80
H -0.83 1.31 -2.41
H -2.13 -0.55 -1.41
C -0.55 -0.27 0.09
F 3.21 -1.84 -0.03
C 1.90 0.02 0.60
SMILES: N[C@@H]1C[C@@H]1/C=C\CF